## Torsional profiles, computed (gas phase, the rest relaxed at each angle, atoms numbered as in the SMILES, hydrogens last, machine-learned potential, ±0.004 eV)

### CC(C)[C@@H]1CS1

C1-C2-C4-C5 angle (degrees)	torsional energy (eV)
0	0.114
15	0.057
30	0.044
45	0.060
60	0.099
75	0.156
90	0.198
105	0.183
120	0.113
135	0.037
150	0.000
165	0.015
180	0.075
195	0.156
210	0.204
225	0.181
240	0.121
255	0.076
270	0.063
285	0.075
300	0.116
315	0.188
330	0.232
345	0.193

### CO[C@@](C)(O)Br

C1-O2-C3-C4 angle (degrees)	torsional energy (eV)
0	0.207
15	0.141
30	0.057
45	0.001
60	0.000
75	0.039
90	0.112
105	0.192
120	0.235
135	0.218
150	0.151
165	0.070
180	0.011
195	0.009
210	0.069
225	0.157
240	0.222
255	0.231
270	0.196
285	0.157
300	0.132
315	0.144
330	0.185
345	0.218

### N[C@H]1C=C[C@@H]([SiH3])C=C1

H9-N1-C2-C3 angle (degrees)	torsional energy (eV)
0	0.124
15	0.136
30	0.128
45	0.113
60	0.105
75	0.112
90	0.128
105	0.136
120	0.118
135	0.078
150	0.035
165	0.005
180	0.001
195	0.024
210	0.069
225	0.116
240	0.137
255	0.116
270	0.069
285	0.023
300	0.000
315	0.008
330	0.042
345	0.088

### O=S1(=O)CCC=C1CF

C6-C7-C8-F9 angle (degrees)	torsional energy (eV)
0	0.000
15	0.011
30	0.040
45	0.073
60	0.092
75	0.090
90	0.082
105	0.077
120	0.083
135	0.105
150	0.145
165	0.193
180	0.220
195	0.193
210	0.145
225	0.105
240	0.083
255	0.077
270	0.082
285	0.090
300	0.092
315	0.073
330	0.040
345	0.011

### C/C(C#N)=N/O

C2-N5-O6-H10 angle (degrees)	torsional energy (eV)
0	0.142
15	0.162
30	0.214
45	0.281
60	0.339
75	0.365
90	0.351
105	0.301
120	0.226
135	0.143
150	0.069
165	0.018
180	0.000
195	0.018
210	0.069
225	0.143
240	0.226
255	0.301
270	0.351
285	0.365
300	0.339
315	0.281
330	0.214
345	0.162

### C=CCC(C)=N

C1-C2-C3-C4 angle (degrees)	torsional energy (eV)
0	0.025
15	0.015
30	0.030
45	0.058
60	0.075
75	0.067
90	0.037
105	0.008
120	0.000
135	0.013
150	0.044
165	0.082
180	0.106
195	0.082
210	0.044
225	0.013
240	0.000
255	0.008
270	0.037
285	0.067
300	0.075
315	0.058
330	0.030
345	0.015